Calculated conformers (isolated molecules, atoms numbered as in the SMILES, hydrogens last, ±0.1 kcal/mol)

COCNC(=O)c1cccc(C(C)C)c1:

conformer: shape, energy above the lowest (kcal/mol)
- 1: C1-O2-C3-N4 -69°; O2-C3-N4-C5 102°; C3-N4-C5-O6 6°; N4-C5-C7-C8 25°; C10-C11-C12-C13 -115°, 0.00
- 2: C1-O2-C3-N4 70°; O2-C3-N4-C5 -102°; C3-N4-C5-O6 -4°; N4-C5-C7-C8 -25°; C10-C11-C12-C13 63°, 0.10
- 3: C1-O2-C3-N4 70°; O2-C3-N4-C5 -102°; C3-N4-C5-O6 -5°; N4-C5-C7-C8 -27°; C10-C11-C12-C13 60°, 0.10
- 4: C1-O2-C3-N4 69°; O2-C3-N4-C5 -102°; C3-N4-C5-O6 -5°; N4-C5-C7-C8 154°; C10-C11-C12-C13 -125°, 0.23
- 5: C1-O2-C3-N4 175°; O2-C3-N4-C5 -86°; C3-N4-C5-O6 -10°; N4-C5-C7-C8 -156°; C10-C11-C12-C13 129°, 2.04

C1COCO[C@@H]2CCS[C@@H]2C1:

- 1: differs in other angles, 0.00
- 2: differs in other angles, 0.71
- 3: differs in other angles, 5.22
- 4: differs in other angles, 5.80